Conformers (computed, isolated molecules, atoms numbered as in the SMILES, hydrogens last, machine-learned potential, ±0.4 kJ/mol):

C[C@H](c1ccccn1)[C@H](C(F)F)S(N)(=O)=O

| conformer | shape | ΔE (kJ/mol) |
| --- | --- | --- |
| 1 | C1-C2-C3-C4 3°; C1-C2-C9-C10 47°; C2-C9-C10-F11 173°; C2-C9-S13-N14 -159°; C9-S13-N14-H27 -61° | 0.00 |
| 2 | C1-C2-C3-C4 -46°; C1-C2-C9-C10 -57°; C2-C9-C10-F11 80°; C2-C9-S13-N14 44°; C9-S13-N14-H27 -83°; hydrogen bond N14-H···N8 2.14 Å | 0.05 |
| 3 | C1-C2-C3-C4 1°; C1-C2-C9-C10 47°; C2-C9-C10-F11 174°; C2-C9-S13-N14 -157°; C9-S13-N14-H27 -96° | 3.35 |
| 4 | C1-C2-C3-C4 98°; C1-C2-C9-C10 -38°; C2-C9-C10-F11 73°; C2-C9-S13-N14 -162°; C9-S13-N14-H27 -60° | 3.96 |
| 5 | C1-C2-C3-C4 130°; C1-C2-C9-C10 -141°; C2-C9-C10-F11 69°; C2-C9-S13-N14 -54°; C9-S13-N14-H27 -146°; hydrogen bond N14-H···N8 2.08 Å | 4.02 |

C[C@H](c1ccccn1)[C@]1(C(F)F)CCOC[C@H]1F

| conformer | shape | ΔE (kJ/mol) |
| --- | --- | --- |
| 1 | C1-C2-C3-C4 121°; C1-C2-C9-C10 61°; C2-C9-C10-F11 -69°; C2 on C9 equatorial; C10 on C9 axial; F18 on C17 equatorial | 0.00 |
| 2 | C1-C2-C3-C4 -39°; C1-C2-C9-C10 60°; C2-C9-C10-F11 -62°; C2 on C9 axial; C10 on C9 equatorial; F18 on C17 axial | 0.89 |
| 3 | C1-C2-C3-C4 -48°; C1-C2-C9-C10 69°; C2-C9-C10-F11 179°; C2 on C9 equatorial; C10 on C9 axial; F18 on C17 equatorial | 3.92 |
| 4 | C1-C2-C3-C4 -34°; C1-C2-C9-C10 84°; C2-C9-C10-F11 -169°; C2 on C9 axial; C10 on C9 equatorial; F18 on C17 axial | 5.95 |
| 5 | C1-C2-C3-C4 119°; C1-C2-C9-C10 -83°; C2-C9-C10-F11 47°; C2 on C9 equatorial; C10 on C9 axial; F18 on C17 equatorial | 6.69 |

C[C@H](c1ccccn1)[C@@]1(C(F)F)CCOC[C@@H]1F

| conformer | shape | ΔE (kJ/mol) |
| --- | --- | --- |
| 1 | C1-C2-C3-C4 111°; C1-C2-C9-C10 45°; C2-C9-C10-F11 -80°; C2 on C9 axial; C10 on C9 equatorial; F18 on C17 axial | 0.00 |
| 2 | C1-C2-C3-C4 136°; C1-C2-C9-C10 71°; C2-C9-C10-F11 82°; C2 on C9 equatorial; C10 on C9 axial; F18 on C17 equatorial | 1.72 |
| 3 | C1-C2-C3-C4 -38°; C1-C2-C9-C10 -51°; C2-C9-C10-F11 -162°; C2 on C9 equatorial; C10 on C9 axial; F18 on C17 equatorial | 3.18 |
| 4 | C1-C2-C3-C4 113°; C1-C2-C9-C10 52°; C2-C9-C10-F11 -69°; C2 on C9 equatorial; C10 on C9 axial; F18 on C17 equatorial | 5.40 |
| 5 | C1-C2-C3-C4 128°; C1-C2-C9-C10 -148°; C2-C9-C10-F11 -46°; C2 on C9 equatorial; C10 on C9 axial; F18 on C17 equatorial | 8.84 |

C[C@H](c1ccccn1)[C@@]1(C)CC[C@H](S(N)(=O)=O)N1

| conformer | shape | ΔE (kJ/mol) |
| --- | --- | --- |
| 1 | C1-C2-C3-C4 124°; C1-C2-C9-C10 -176°; C12-C13-S14-N15 -173°; C13-S14-N15-H35 -144°; hydrogen bond N18-H···N8 2.13 Å | 0.00 |
| 2 | C1-C2-C3-C4 -29°; C1-C2-C9-C10 -51°; C12-C13-S14-N15 -175°; C13-S14-N15-H35 -145°; hydrogen bond N18-H···N8 2.23 Å | 0.20 |
| 3 | C1-C2-C3-C4 146°; C1-C2-C9-C10 -52°; C12-C13-S14-N15 75°; C13-S14-N15-H35 -122° | 2.71 |
| 4 | C1-C2-C3-C4 -24°; C1-C2-C9-C10 -54°; C12-C13-S14-N15 -173°; C13-S14-N15-H35 91°; hydrogen bond N18-H···N8 2.06 Å | 4.78 |
| 5 | C1-C2-C3-C4 107°; C1-C2-C9-C10 171°; C12-C13-S14-N15 73°; C13-S14-N15-H35 109° | 12.22 |

C[C@H](c1ccccn1)[C@]12CCCC[C@H]1SCC2

| conformer | shape | ΔE (kJ/mol) |
| --- | --- | --- |
| 1 | C1-C2-C3-C4 132°; C1-C2-C9-C10 169°; C2 on C9 axial; C17 on C9 equatorial; S15 on C14 axial | 0.00 |
| 2 | C1-C2-C3-C4 -44°; C1-C2-C9-C10 -152°; C2 on C9 equatorial; C17 on C9 axial; S15 on C14 equatorial | 5.15 |
| 3 | C1-C2-C3-C4 117°; C1-C2-C9-C10 47° | 5.30 |
| 4 | C1-C2-C3-C4 126°; C1-C2-C9-C10 -57°; C2 on C9 equatorial; C17 on C9 axial; S15 on C14 equatorial | 5.51 |
| 5 | C1-C2-C3-C4 117°; C1-C2-C9-C10 45° | 5.54 |

C[C@H](c1ccccn1)[C@H]1CC[C@@H]2C[C@@H]21

| conformer | shape | ΔE (kJ/mol) |
| --- | --- | --- |
| 1 | C1-C2-C3-C4 148°; C1-C2-C9-C10 75° | 0.00 |
| 2 | C1-C2-C3-C4 111°; C1-C2-C9-C10 180° | 0.65 |
| 3 | C1-C2-C3-C4 -29°; C1-C2-C9-C10 74° | 3.89 |
| 4 | C1-C2-C3-C4 148°; C1-C2-C9-C10 -61° | 4.71 |
| 5 | C1-C2-C3-C4 114°; C1-C2-C9-C10 176° | 12.46 |